**Conformers (calculated, gas phase, atoms numbered as in the SMILES, hydrogens last, ±0.1 kcal/mol)**

**CC/C(CCc1ccccc1)=N/O**

| conformer | shape | relative energy (kcal/mol) |
| --- | --- | --- |
| 1 | C1-C2-C3-C4 -173°; C2-C3-C4-C5 103°; C3-C4-C5-C6 -56°; C4-C5-C6-C7 -85°; C3-N12-O13-H28 -178° | 0.00 |
| 2 | C1-C2-C3-C4 -70°; C2-C3-C4-C5 -102°; C3-C4-C5-C6 58°; C4-C5-C6-C7 78°; C3-N12-O13-H28 177° | 0.29 |
| 3 | C1-C2-C3-C4 61°; C2-C3-C4-C5 -104°; C3-C4-C5-C6 -180°; C4-C5-C6-C7 80°; C3-N12-O13-H28 178° | 1.03 |
| 4 | C1-C2-C3-C4 -175°; C2-C3-C4-C5 97°; C3-C4-C5-C6 -178°; C4-C5-C6-C7 94°; C3-N12-O13-H28 -179° | 1.11 |

**CC/C(CCc1ccccc1)=N\O**

| conformer | shape | relative energy (kcal/mol) |
| --- | --- | --- |
| 1 | C1-C2-C3-C4 -95°; C2-C3-C4-C5 -92°; C3-C4-C5-C6 58°; C4-C5-C6-C7 -95°; C3-N12-O13-H28 -180° | 0.00 |
| 2 | C1-C2-C3-C4 -95°; C2-C3-C4-C5 174°; C3-C4-C5-C6 -179°; C4-C5-C6-C7 -91°; C3-N12-O13-H28 179° | 0.05 |
| 3 | C1-C2-C3-C4 87°; C2-C3-C4-C5 -133°; C3-C4-C5-C6 65°; C4-C5-C6-C7 -96°; C3-N12-O13-H28 -179° | 0.25 |
| 4 | C1-C2-C3-C4 -99°; C2-C3-C4-C5 -70°; C3-C4-C5-C6 -63°; C4-C5-C6-C7 -87°; C3-N12-O13-H28 177° | 0.36 |
| 5 | C1-C2-C3-C4 -103°; C2-C3-C4-C5 58°; C3-C4-C5-C6 61°; C4-C5-C6-C7 25°; C3-N12-O13-H28 179° | 0.48 |